Reaction thermochemistry, calculated (gas phase, 298.15 K, ±0.03 eV)

{"reaction": "C=CCOC(=O)CC(F)(F)F + O (water) = C=CCO (allyl alcohol) + O=C(O)CC(F)(F)F", "type": "hydrolysis of the C(=O)-O bond", "delta_h_ev": 0.183}
{"reaction": "C=CCOC(=O)CC1CCC1 + ClCl (chlorine) = C=CCOC(=O)C(Cl)C1CCC1 + Cl (hydrogen chloride)", "type": "chlorination of a saturated carbon", "delta_h_ev": -1.181}
{"reaction": "C=CCOC(=O)CC1CO1 + BrBr (bromine) = O=C(CC1CO1)OCC(Br)CBr", "type": "addition of bromine to the C=C bond", "delta_h_ev": -1.274}
{"reaction": "C=CCOC(=O)CCC + [H][H] (hydrogen) = CCCOC(=O)CCC", "type": "hydrogenation of the C=C bond", "delta_h_ev": -1.377}
{"reaction": "C=CCOC(=O)CCC(=O)O + ClCl (chlorine) = C=CC(Cl)OC(=O)CCC(=O)O + Cl (hydrogen chloride)", "type": "chlorination of a saturated carbon", "delta_h_ev": -1.298}
{"reaction": "C=CCOC(=O)CCC(C)=O + NO (hydroxylamine) = C=CCOC(=O)CCC(C)=NO + O (water)", "type": "oxime formation", "delta_h_ev": -0.415}
{"reaction": "C=CCOC(=O)CCCO = C=CCOC(=O)CCC=O + [H][H] (hydrogen)", "type": "loss of hydrogen from the alcohol", "delta_h_ev": 0.734}
{"reaction": "C=CCOC(=O)CCCl + O (water) = O=C(CCCl)OCCCO", "type": "addition of water to the C=C bond", "delta_h_ev": -0.440}